## Reaction enthalpies from bond strengths (computed, isolated molecules, 298.15 K, bond dissociation enthalpies in kJ/mol, from a machine-learned potential, ±3 kJ/mol)

CN(C)c1ccc2ccc(CN)cc2n1 + ClCl (chlorine) → CN(C)c1ccc2ccc(CN)c(Cl)c2n1 + Cl (hydrogen chloride); broken C-H in CN(C)c1ccc2ccc(CN)cc2n1 479.0, Cl-Cl in ClCl (chlorine) 242.0; formed C-Cl in CN(C)c1ccc2ccc(CN)c(Cl)c2n1 412.1, H-Cl in Cl (hydrogen chloride) 431.1; ΔH 721.0 - 843.2 = -122.2 kJ/mol